Proton affinities (computed, isolated molecules, 298.15 K, ±2 kJ/mol):

CC(=O)NC=NCN

ion formed: atom, proton affinity (kJ/mol)
CC(=O)NC=[NH+]CN: N, 976.4
CC(=O)NC=NC[NH3+]: N, 917.2

CC(C)(C)CN=CCN

CC(C)(C)C[NH+]=CCN: N, 980.7
CC(C)(C)CN=CC[NH3+]: N, 945.4